Calculated positions (Å), relaxed molecules. Atoms in no particular order

atom,x (Å),y (Å),z (Å)
H1,-1.094,3.033,-2.137
H2,0.339,3.750,0.338
C3,1.756,-1.997,0.718
C4,1.044,-2.368,1.850
C5,-0.428,1.508,-0.849
C6,-0.306,-1.291,-0.328
C7,-1.007,-1.685,0.812
C8,-0.335,-2.217,1.904
N9,-1.005,-0.800,-1.449
C10,-0.553,2.795,-1.229
Cl11,1.886,-3.039,3.211
H12,-0.399,4.778,-0.784
H13,2.827,-2.129,0.690
H14,1.620,-1.170,-1.258
H15,-2.082,-1.573,0.834
C16,1.079,-1.458,-0.368
C17,-1.021,0.465,-1.655
N18,-0.002,3.877,-0.599
H19,0.109,1.243,0.052
H20,-1.557,0.796,-2.544
H21,-0.874,-2.518,2.791

SMILES: N/C=C/C=N\c1ccc(Cl)cc1

---

atom,x (Å),y (Å),z (Å)
C1,1.104,-2.977,0.465
O2,1.019,-0.822,1.370
H3,1.387,-2.565,-0.502
H4,-0.703,0.082,2.018
C5,0.659,1.508,1.092
H6,1.740,1.647,1.072
H7,-1.365,1.565,-4.867
C8,0.523,-0.436,4.181
C9,-1.494,0.669,-4.259
H10,0.885,-0.083,5.142
C11,-1.748,1.353,-1.845
H12,-2.557,0.442,-4.225
H13,-0.985,-0.150,-4.764
H14,0.216,2.382,1.570
H15,1.048,0.256,-3.383
C16,-0.941,0.877,-2.877
H17,-0.561,-0.565,4.217
H18,1.965,0.639,-1.128
C19,0.922,0.845,-1.327
H20,-2.794,1.552,-2.037
O21,-0.812,-2.121,1.637
H22,0.986,-1.396,3.951
H23,-1.875,1.947,0.210
C24,-1.227,1.576,-0.576
C25,0.115,1.325,-0.297
C26,0.304,-1.960,1.220
C27,0.363,0.311,1.969
H28,0.516,-3.878,0.333
H29,2.019,-3.201,1.009
O30,0.886,0.549,3.227
C31,0.402,0.627,-2.597

SMILES: CO[C@@H](Cc1ccc(C)cc1)OC(C)=O

---

atom,x (Å),y (Å),z (Å)
H1,-0.383,-2.195,1.582
O2,-0.300,2.942,-0.444
O3,1.292,1.318,-0.782
H4,0.823,-1.035,2.027
H5,2.186,-2.267,-1.787
H6,-1.227,3.108,-0.282
H7,-2.119,0.924,-0.501
B8,-0.011,1.615,-0.557
C9,1.609,-1.993,-0.938
C10,0.169,-1.327,1.202
C11,-1.129,0.479,-0.406
H12,-1.483,0.189,1.939
H13,1.455,0.371,-0.842
H14,-0.952,-0.228,-1.221
B15,-0.895,-0.181,0.967
C16,0.966,-1.719,0.047

SMILES: C#CCBCB(O)O

---

atom,x (Å),y (Å),z (Å)
H1,3.276,0.017,1.709
C2,-1.230,1.135,-1.010
H3,1.135,0.497,2.859
C4,-0.761,-2.733,-1.241
C5,-1.325,-0.321,-0.569
C6,-0.484,-1.268,-1.425
H7,-0.774,-2.974,-0.179
O8,0.358,-0.843,-2.182
H9,2.545,0.476,0.089
H10,-2.125,1.670,-0.687
H11,-1.753,-2.956,-1.635
O12,2.225,1.867,1.671
H13,-2.337,-0.722,-0.508
C14,1.244,0.845,1.839
C15,-0.720,-0.325,0.842
H16,0.012,2.767,-0.217
C17,0.006,1.683,-0.283
C18,2.509,0.555,1.167
H19,-0.742,1.582,1.731
O20,-0.750,-1.250,1.615
H21,0.899,1.373,-0.821
H22,-0.016,-3.321,-1.767
C23,-0.051,1.021,1.092
H24,-1.141,1.226,-2.090

SMILES: CC(=O)[C@@H]1CC[C@H]([C@H]2CO2)C1=O

---

atom,x (Å),y (Å),z (Å)
C1,-1.679,-2.166,1.661
H2,1.850,1.149,-2.107
H3,0.346,1.956,-1.668
O4,-0.882,-1.976,-1.387
C5,-1.804,-1.217,-1.255
C6,2.125,-0.337,0.211
C7,0.956,1.068,-1.487
H8,-1.898,-2.471,2.680
H9,-2.781,-2.011,-2.633
H10,-0.397,1.965,0.734
H11,2.564,2.107,1.379
H12,2.412,-0.441,1.258
C13,2.250,2.151,0.335
H14,1.725,3.095,0.177
H15,0.412,0.186,-1.820
N16,-0.769,-1.038,1.703
H17,-1.184,-2.997,1.158
H18,3.144,2.153,-0.290
H19,-2.625,-1.972,1.147
H20,3.032,-0.344,-0.397
O21,-2.917,-1.282,-2.014
H22,-2.889,-0.053,0.139
C23,1.356,0.962,-0.016
C24,-0.842,-0.120,0.825
C25,0.131,1.024,0.922
H26,0.494,1.041,1.949
C27,-1.881,-0.071,-0.279
H28,-1.776,0.843,-0.863
H29,1.523,-1.203,-0.061

SMILES: C/N=C(\CC(=O)O)CC(C)(C)C

---

atom,x (Å),y (Å),z (Å)
O1,-0.330,-0.395,0.960
H2,2.963,-1.767,0.264
H3,-0.074,-1.372,-1.996
H4,-2.171,0.563,0.726
C5,-0.275,0.647,-1.256
O6,1.315,1.505,1.872
C7,-2.052,-1.113,-1.382
H8,-1.125,1.195,2.036
H9,2.772,-0.375,1.355
O10,1.099,2.571,-0.003
C11,0.428,0.258,0.033
N12,0.986,1.583,0.701
C13,-1.452,0.305,1.500
H14,-1.052,-0.322,-3.011
H15,0.460,1.131,-1.891
O16,1.515,-0.497,-0.303
H17,-1.918,-0.386,2.192
H18,1.587,-1.703,1.395
C19,-0.825,-0.585,-1.979
H20,-1.060,1.373,-1.057
N21,-3.039,-1.499,-0.917
C22,2.249,-1.120,0.761

SMILES: COC(CCC#N)(OC)[N+](=O)[O-]